One bond to hydrogen stretched or pressed: calculated positions (Å) and forces (eV/Å, ±0.009); atoms in the order of the SMILES, hydrogens last

molecule                         bond    relaxed length (Å)  length (Å)  force on H, away from its neighbour (eV/Å)  energy above the relaxed shape (eV)
CP(C)CC(=O)NCCCl                 C3–H16  1.09                1.20        -2.65                                       0.16
CC(C)(C)[C@@H]1CC[C@H](C(F)F)C1  C1–H13  1.10                1.00        3.70                                        0.15

CP(C)CC(=O)NCCCl

atom x y z Fx Fy Fz
C1 -1.92 2.13 -1.86 -0.02 0.00 0.00
P2 -0.83 1.45 -0.56 -0.06 0.07 0.05
C3 -2.04 0.46 0.40 -1.43 1.51 1.16
C4 -0.05 0.08 -1.54 -0.01 -0.03 0.00
C5 0.77 -0.85 -0.69 0.00 -0.04 0.01
O6 0.67 -2.07 -0.75 0.00 0.03 0.00
N7 1.66 -0.25 0.15 -0.01 -0.02 -0.02
C8 2.40 -1.03 1.11 0.02 -0.02 0.01
C9 1.54 -1.56 2.24 -0.03 -0.03 0.00
Cl10 0.82 -0.21 3.18 0.00 0.00 0.00
H11 -2.58 2.88 -1.42 0.01 -0.01 0.00
H12 -2.53 1.36 -2.33 0.01 0.00 0.01
H13 -1.32 2.63 -2.63 0.00 0.00 0.00
H14 -1.51 -0.14 1.14 -0.06 0.06 0.06
H15 -2.63 -0.19 -0.25 -0.07 0.05 0.04
H16 -2.77 1.21 0.98 1.62 -1.65 -1.30
H17 0.60 0.54 -2.29 -0.01 0.00 0.01
H18 -0.80 -0.52 -2.05 0.01 0.01 0.00
H19 1.54 0.74 0.32 0.00 0.04 0.00
H20 2.83 -1.89 0.59 0.00 0.01 0.00
H21 3.21 -0.42 1.50 -0.01 0.00 -0.01
H22 2.14 -2.14 2.94 0.00 0.00 0.00
H23 0.73 -2.16 1.86 0.02 0.01 0.00

CC(C)(C)[C@@H]1CC[C@H](C(F)F)C1

atom x y z Fx Fy Fz
C1 -2.37 -0.18 -1.14 1.85 -1.86 -2.27
C2 -0.96 0.40 -1.27 0.06 -0.06 -0.07
C3 -1.07 1.83 -1.82 0.00 -0.01 0.00
C4 -0.17 -0.45 -2.27 0.01 0.01 0.00
C5 -0.30 0.45 0.12 0.00 0.00 0.01
C6 1.10 1.11 0.18 -0.01 0.04 0.01
C7 1.84 0.42 1.35 -0.03 -0.01 -0.02
C8 0.82 -0.53 1.98 0.04 0.00 0.01
C9 1.47 -1.72 2.62 -0.05 -0.01 -0.01
F10 2.29 -1.34 3.64 0.02 0.01 0.01
F11 0.53 -2.54 3.17 0.01 0.00 -0.01
C12 -0.10 -0.89 0.83 -0.02 -0.02 -0.03
H13 -2.91 0.35 -0.48 -1.99 1.96 2.42
H14 -2.34 -1.22 -0.80 0.04 -0.03 -0.05
H15 -2.88 -0.16 -2.10 0.04 -0.04 -0.05
H16 -1.62 2.46 -1.13 -0.01 0.01 0.00
H17 -0.08 2.27 -1.96 -0.01 0.00 0.00
H18 -1.58 1.83 -2.78 0.00 0.00 0.00
H19 -0.11 -1.49 -1.95 -0.01 0.00 0.00
H20 -0.67 -0.43 -3.24 0.00 0.00 0.01
H21 0.84 -0.08 -2.41 0.02 0.00 -0.01
H22 -0.97 1.04 0.75 0.01 0.00 0.00
H23 1.02 2.18 0.33 0.00 -0.01 0.00
H24 1.64 0.96 -0.75 0.01 -0.01 -0.01
H25 2.69 -0.16 0.96 0.00 -0.01 0.00
H26 2.25 1.13 2.07 0.01 0.01 0.01
H27 0.25 -0.02 2.76 -0.01 0.01 0.01
H28 2.06 -2.32 1.93 0.00 0.00 0.00
H29 -1.03 -1.35 1.16 0.00 0.00 0.00
H30 0.41 -1.60 0.17 0.00 0.01 0.01